**Bond dissociation enthalpies of COCN(C(=O)O)[N+](=O)[O-] (computed, isolated molecules, 298.15 K, ±2 kJ/mol)**

bond: radicals formed, bond dissociation enthalpy (kJ/mol)
C-O: methyl radical ([CH3]) + [O]CN(C(=O)O)[N+](=O)[O-], 354.8
C-O: methoxy radical (C[O]) + [CH2]N(C(=O)O)[N+](=O)[O-], 348.2
C-N: [CH2]OC + O=C(O)[N][N+](=O)[O-], 390.2
C-N: COC[N][N+](=O)[O-] + O=[C]O, 377.2
C-O: COCN([C]=O)[N+](=O)[O-] + hydroxyl radical ([OH]), 451.8
C-H: [CH2]OCN(C(=O)O)[N+](=O)[O-] + hydrogen atom ([H]), 409.2
C-H: CO[CH]N(C(=O)O)[N+](=O)[O-] + hydrogen atom ([H]), 407.1
O-H: COCN(C([O])=O)[N+](=O)[O-] + hydrogen atom ([H]), 467.4
N-N: COC[N]C(=O)O + O=[N+][O-], 190.9